Bond lengths and angles of O=C/C(=N\O)[C@@H]1CCC[C@@H]2C[C@@]21Br (computed, isolated molecules, atoms numbered as in the SMILES, hydrogens last)

bond: length (Å)
O1=C2: 1.221
C2-C3: 1.473
C3=N4: 1.295
N4-O5: 1.355
C3-C6: 1.510
C6-C7: 1.531
C7-C8: 1.522
C8-C9: 1.525
C9-C10: 1.520
C10-C11: 1.514
C11-C12: 1.490
C12-Br13: 1.931
C12-C6: 1.518
C12-C10: 1.502

angle: value (degrees)
O1-C2-C3: 123.7
C2-C3-N4: 124.4
C2-C3-C6: 118.8
N4-C3-C6: 116.9
C3-N4-O5: 118.5
C3-C6-C7: 113.0
C3-C6-C12: 110.5
C7-C6-C12: 111.2
C6-C7-C8: 110.2
C7-C8-C9: 111.2
C8-C9-C10: 112.8
C9-C10-C11: 120.4
C9-C10-C12: 119.9
C11-C10-C12: 59.2